# Computed conformers (isolated molecules, atoms numbered as in the SMILES, hydrogens last, ±0.1 kcal/mol)

## C#CCC/C(=N/C)C(N)=O

conformer	shape	ΔE (kcal/mol)
1	C2-C3-C4-C5 55°; C3-C4-C5-N6 -127°; C4-C5-C8-N9 -99°; C5-C8-N9-H19 173°	0.00
2	C2-C3-C4-C5 -65°; C3-C4-C5-N6 -58°; C4-C5-C8-N9 -67°; C5-C8-N9-H19 0°	0.15
3	C2-C3-C4-C5 56°; C3-C4-C5-N6 -130°; C4-C5-C8-N9 -97°; C5-C8-N9-H19 13°	0.97
4	C2-C3-C4-C5 179°; C3-C4-C5-N6 102°; C4-C5-C8-N9 -104°; C5-C8-N9-H19 -6°	1.70

## COc1ccnnc1/C=N/O

conformer	shape	ΔE (kcal/mol)
1	C1-O2-C3-C4 0°; N7-C8-C9-N10 -180°; C9-N10-O11-H18 -180°	0.00
2	C1-O2-C3-C4 -1°; N7-C8-C9-N10 -1°; C9-N10-O11-H18 180°	1.78
3	C1-O2-C3-C4 -99°; N7-C8-C9-N10 174°; C9-N10-O11-H18 -179°	3.37

## COc1ccnnc1/C=N\O

conformer	shape	ΔE (kcal/mol)
1	C1-O2-C3-C4 0°; N7-C8-C9-N10 1°; C9-N10-O11-H18 0°; hydrogen bond O11-H···N7 1.73 Å	0.00
2	C1-O2-C3-C4 4°; N7-C8-C9-N10 -123°; C9-N10-O11-H18 178°	4.17

## c1ncc2nc3c(nc2n1)NCCCC3

conformer	shape	ΔE (kcal/mol)
1	differs in other angles	0.00
2	differs in other angles	0.42
3	differs in other angles	0.56

## COC(=O)c1cccc(COC[C@H]2CCc3nsnc32)c1

conformer	shape	ΔE (kcal/mol)
1	C1-O2-C3-O4 4°; O2-C3-C5-C6 -173°; C8-C9-C10-O11 -126°; C9-C10-O11-C12 75°; C10-O11-C12-C13 -155°	0.00
2	C1-O2-C3-O4 0°; O2-C3-C5-C6 -6°; C8-C9-C10-O11 -154°; C9-C10-O11-C12 69°; C10-O11-C12-C13 -175°	1.42
3	C1-O2-C3-O4 0°; O2-C3-C5-C6 -1°; C8-C9-C10-O11 40°; C9-C10-O11-C12 69°; C10-O11-C12-C13 -175°	1.67
4	C1-O2-C3-O4 0°; O2-C3-C5-C6 1°; C8-C9-C10-O11 51°; C9-C10-O11-C12 72°; C10-O11-C12-C13 -171°	2.05
5	C1-O2-C3-O4 0°; O2-C3-C5-C6 -3°; C8-C9-C10-O11 44°; C9-C10-O11-C12 71°; C10-O11-C12-C13 -174°	2.05

## CCc1c(CCn2cncc2C)ncc(NCc2cn[nH]c2)c1N

conformer	shape	ΔE (kcal/mol)
1	C1-C2-C3-C4 -100°; C3-C4-C5-C6 -105°; C4-C5-C6-N7 57°; C5-C6-N7-C8 -91°; C14-C15-N16-C17 -80°; hydrogen bond N21-H···N9 2.24 Å	0.00
2	C1-C2-C3-C4 -100°; C3-C4-C5-C6 -127°; C4-C5-C6-N7 54°; C5-C6-N7-C8 38°; C14-C15-N16-C17 -71°; hydrogen bond N21-H···N9 2.21 Å	0.80
3	C1-C2-C3-C4 99°; C3-C4-C5-C6 98°; C4-C5-C6-N7 -68°; C5-C6-N7-C8 -81°; C14-C15-N16-C17 -100°	4.37
4	C1-C2-C3-C4 91°; C3-C4-C5-C6 93°; C4-C5-C6-N7 179°; C5-C6-N7-C8 93°; C14-C15-N16-C17 8°	6.99
5	C1-C2-C3-C4 -90°; C3-C4-C5-C6 -92°; C4-C5-C6-N7 -179°; C5-C6-N7-C8 94°; C14-C15-N16-C17 -15°	7.72